**Computed vibrations of C#CN[C@@H](CO)[C@@]1(OC)CSC[C@H](Cl)C1, C10H16ClNO2S (gas phase, harmonic)**

Frequencies (harmonic, cm-1): 36, 51, 77, 109, 132, 140, 166, 174, 210, 219, 232, 247, 272, 288, 294, 336, 346, 368, 400, 418, 428, 449, 484, 506, 531, 583, 643, 669, 738, 768, 786, 809, 813, 855, 879, 907, 909, 975, 984, 1044, 1060, 1100, 1116, 1129, 1139, 1158, 1163, 1185, 1208, 1234, 1238, 1245, 1263, 1289, 1306, 1335, 1349, 1366, 1374, 1393, 1400, 1440, 1458, 1468, 1468, 1486, 1491, 1512, 1515, 1520, 2196, 2987, 3023, 3025, 3039, 3052, 3052, 3091, 3106, 3115, 3126, 3136, 3143, 3160, 3472, 3545, 3787
Zero-point energy: 6.927 eV
Entropy at 298.15 K (vibrations below 60 cm^-1 counted as 60): 532.5 J/(mol K)
Rotational constants (GHz): 0.655, 0.342, 0.304